# Deprotonation enthalpies, computed (isolated molecules, 298.15 K, ±0.5 kcal/mol)

## OCN1CCC(F)CC1

| ion formed | atom | deprotonation enthalpy (kcal/mol) |
| --- | --- | --- |
| [O-]CN1CCC(F)CC1 | O | 366.0 |

## C=CCOCOC(C)=O

| ion formed | atom | deprotonation enthalpy (kcal/mol) |
| --- | --- | --- |
| C=CCOCOC([CH2-])=O | C | 364.0 |

## OC1Cc2nn[nH]c21

| ion formed | atom | deprotonation enthalpy (kcal/mol) |
| --- | --- | --- |
| OC1Cc2nn[n-]c21 | N | 336.7 |

## Cc1nncn1C(N)=O

| ion formed | atom | deprotonation enthalpy (kcal/mol) |
| --- | --- | --- |
| Cc1nncn1C([NH-])=O | N | 334.0 |

## O=C(CO)NCO

| ion formed | atom | deprotonation enthalpy (kcal/mol) |
| --- | --- | --- |
| O=C(CO)[N-]CO | N | 344.3 |
| O=C(CO)NC[O-] | O | 350.8 |
| O=C(C[O-])NCO | O | 351.9 |
| O=C([CH-]O)NCO | C | 363.7 |

## CCOC(=S)CC=O

| ion formed | atom | deprotonation enthalpy (kcal/mol) |
| --- | --- | --- |
| CCOC(=S)[CH-]C=O | C | 330.8 |

## CC(=O)NBCC(F)F

| ion formed | atom | deprotonation enthalpy (kcal/mol) |
| --- | --- | --- |
| CC(=O)[N-]BCC(F)F | N | 349.0 |
| [CH2-]C(=O)NBCC(F)F | C | 360.5 |